Conformers, computed (isolated molecules, atoms numbered as in the SMILES, hydrogens last, ±0.004 eV):

O=C(O)[C@H]1C[C@H]2C[C@H](O)C[C@H](CNc3cccnn3)C[C@@H]2CN1:

conformer	shape	relative energy (eV)
1	O1-C2-O3-H24 -178°; O1-C2-C4-C5 29°; C7-C8-O9-H32 58°; C10-C11-C12-N13 -66°; C11-C12-N13-C14 174°; C2 on C4 equatorial; C7 on C6 equatorial; C20 on C21 equatorial; hydrogen bond O3-H···N23 1.98 Å; hydrogen bond N13-H···O9 1.98 Å	0.000
2	O1-C2-O3-H24 -178°; O1-C2-C4-C5 26°; C7-C8-O9-H32 -175°; C10-C11-C12-N13 170°; C11-C12-N13-C14 -71°; C2 on C4 equatorial; C7 on C6 equatorial; C20 on C21 equatorial; hydrogen bond O3-H···N23 1.99 Å	0.065
3	O1-C2-O3-H24 1°; O1-C2-C4-C5 -96°; C7-C8-O9-H32 -175°; C10-C11-C12-N13 174°; C11-C12-N13-C14 -60°; C2 on C4 equatorial; C7 on C6 equatorial; C20 on C21 equatorial	0.077
4	O1-C2-O3-H24 1°; O1-C2-C4-C5 -94°; C7-C8-O9-H32 -179°; C10-C11-C12-N13 62°; C11-C12-N13-C14 -96°; C2 on C4 equatorial; C7 on C6 equatorial; C20 on C21 equatorial	0.079
5	O1-C2-O3-H24 -177°; O1-C2-C4-C5 28°; C7-C8-O9-H32 -50°; C10-C11-C12-N13 -66°; C11-C12-N13-C14 -86°; C2 on C4 equatorial; C7 on C6 equatorial; C20 on C21 equatorial; hydrogen bond O3-H···N23 1.99 Å; hydrogen bond O9-H···N19 2.26 Å; hydrogen bond N13-H···O9 2.02 Å	0.080

O=C(O)[C@H]1C[C@H]2C[C@H](O)C[C@@H](CNc3cccnn3)C[C@@H]2CN1:

conformer	shape	relative energy (eV)
1	O1-C2-O3-H24 0°; O1-C2-C4-C5 -95°; C7-C8-O9-H32 57°; C10-C11-C12-N13 180°; C11-C12-N13-C14 53°; C2 on C4 equatorial; C7 on C6 equatorial; C20 on C21 equatorial	0.000
2	O1-C2-O3-H24 -1°; O1-C2-C4-C5 15°; C7-C8-O9-H32 163°; C10-C11-C12-N13 -65°; C11-C12-N13-C14 93°; C2 on C4 equatorial; C7 on C6 equatorial; C20 on C21 equatorial	0.031
3	O1-C2-O3-H24 0°; O1-C2-C4-C5 -93°; C7-C8-O9-H32 62°; C10-C11-C12-N13 -166°; C11-C12-N13-C14 -173°; C2 on C4 equatorial; C7 on C6 equatorial; C20 on C21 equatorial	0.065
4	O1-C2-O3-H24 -1°; O1-C2-C4-C5 -141°; C7-C8-O9-H32 53°; C10-C11-C12-N13 172°; C11-C12-N13-C14 79°; C2 on C4 equatorial; C7 on C6 equatorial; C20 on C21 equatorial	0.104
5	O1-C2-O3-H24 -1°; O1-C2-C4-C5 -141°; C7-C8-O9-H32 53°; C10-C11-C12-N13 -69°; C11-C12-N13-C14 -81°; C2 on C4 equatorial; C7 on C6 equatorial; C20 on C21 equatorial	0.105

O=C(O)[C@H]1C[C@H]2C[C@@H](O)C[C@@H](CNc3cccnn3)C[C@@H]2CN1:

conformer	shape	relative energy (eV)
1	O1-C2-O3-H24 0°; O1-C2-C4-C5 -138°; C7-C8-O9-H32 -50°; C10-C11-C12-N13 -168°; C11-C12-N13-C14 -102°; C2 on C4 equatorial; C7 on C6 equatorial; C20 on C21 equatorial	0.000
2	O1-C2-O3-H24 -1°; O1-C2-C4-C5 -140°; C7-C8-O9-H32 -53°; C10-C11-C12-N13 -180°; C11-C12-N13-C14 -93°; C2 on C4 equatorial; C7 on C6 equatorial; C20 on C21 equatorial	0.024
3	O1-C2-O3-H24 179°; O1-C2-C4-C5 84°; C7-C8-O9-H32 64°; C10-C11-C12-N13 -169°; C11-C12-N13-C14 82°; C2 on C4 equatorial; C7 on C6 equatorial; C20 on C21 equatorial; hydrogen bond O3-H···N23 2.00 Å	0.075
4	O1-C2-O3-H24 -1°; O1-C2-C4-C5 -141°; C7-C8-O9-H32 172°; C10-C11-C12-N13 176°; C11-C12-N13-C14 66°; C2 on C4 equatorial; C7 on C6 equatorial; C20 on C21 equatorial	0.087
5	O1-C2-O3-H24 0°; O1-C2-C4-C5 -141°; C7-C8-O9-H32 69°; C10-C11-C12-N13 -66°; C11-C12-N13-C14 173°; C2 on C4 equatorial; C7 on C6 equatorial; C20 on C21 equatorial	0.163

O=C(O)[C@H]1C[C@H]2CC[C@H](C(=O)Nc3ccccc3)C[C@H]2C1:

conformer	shape	relative energy (eV)
1	O1-C2-O3-H22 1°; O1-C2-C4-C5 -95°; C8-C9-C10-O11 173°; C9-C10-N12-C13 -178°; C10-N12-C13-C14 -179°; C5 on C6 equatorial; C10 on C9 equatorial; C21 on C20 axial	0.000
2	O1-C2-O3-H22 -1°; O1-C2-C4-C5 -22°; C8-C9-C10-O11 169°; C9-C10-N12-C13 -179°; C10-N12-C13-C14 180°; C5 on C6 equatorial; C10 on C9 equatorial; C21 on C20 axial	0.005
3	O1-C2-O3-H22 -1°; O1-C2-C4-C5 -37°; C8-C9-C10-O11 -102°; C9-C10-N12-C13 -175°; C10-N12-C13-C14 1°	0.108
4	O1-C2-O3-H22 1°; O1-C2-C4-C5 -74°; C8-C9-C10-O11 -106°; C9-C10-N12-C13 -175°; C10-N12-C13-C14 174°	0.109